Bond dissociation enthalpies, computed (isolated molecules, 298.15 K, ±0.4 kcal/mol)

CC(CO)P(C)C

{"bond": "C-P", "radicals_formed": "C[CH]CO + C[P]C", "bond_dissociation_enthalpy_kcal_per_mol": 71.0}
{"bond": "C-P", "radicals_formed": "C[P]C(C)CO + [CH3]", "bond_dissociation_enthalpy_kcal_per_mol": 74.8}
{"bond": "C-C", "radicals_formed": "C[CH]P(C)C + [CH2]O", "bond_dissociation_enthalpy_kcal_per_mol": 81.3}
{"bond": "C-C", "radicals_formed": "[CH3] + CP(C)[CH]CO", "bond_dissociation_enthalpy_kcal_per_mol": 84.4}
{"bond": "C-O", "radicals_formed": "[CH2]C(C)P(C)C + [OH]", "bond_dissociation_enthalpy_kcal_per_mol": 92.9}
{"bond": "C-H", "radicals_formed": "CC([CH]O)P(C)C + [H]", "bond_dissociation_enthalpy_kcal_per_mol": 93.8}
{"bond": "C-H", "radicals_formed": "C[C](CO)P(C)C + [H]", "bond_dissociation_enthalpy_kcal_per_mol": 94.4}
{"bond": "C-H", "radicals_formed": "[CH2]P(C)C(C)CO + [H]", "bond_dissociation_enthalpy_kcal_per_mol": 98.4}
{"bond": "C-H", "radicals_formed": "[CH2]C(CO)P(C)C + [H]", "bond_dissociation_enthalpy_kcal_per_mol": 99.4}
{"bond": "O-H", "radicals_formed": "CC(C[O])P(C)C + [H]", "bond_dissociation_enthalpy_kcal_per_mol": 105.2}

CC(CO)S(C)(=O)=O

{"bond": "C-S", "radicals_formed": "CC(CO)[S](=O)=O + [CH3]", "bond_dissociation_enthalpy_kcal_per_mol": 71.5}
{"bond": "C-S", "radicals_formed": "C[CH]CO + C[S](=O)=O", "bond_dissociation_enthalpy_kcal_per_mol": 73.3}
{"bond": "C-C", "radicals_formed": "C[CH]S(C)(=O)=O + [CH2]O", "bond_dissociation_enthalpy_kcal_per_mol": 88.6}
{"bond": "C-C", "radicals_formed": "[CH3] + CS(=O)(=O)[CH]CO", "bond_dissociation_enthalpy_kcal_per_mol": 91.3}
{"bond": "C-H", "radicals_formed": "CC([CH]O)S(C)(=O)=O + [H]", "bond_dissociation_enthalpy_kcal_per_mol": 92.1}
{"bond": "C-O", "radicals_formed": "[CH2]C(C)S(C)(=O)=O + [OH]", "bond_dissociation_enthalpy_kcal_per_mol": 95.0}
{"bond": "C-H", "radicals_formed": "C[C](CO)S(C)(=O)=O + [H]", "bond_dissociation_enthalpy_kcal_per_mol": 98.4}
{"bond": "C-H", "radicals_formed": "[CH2]C(CO)S(C)(=O)=O + [H]", "bond_dissociation_enthalpy_kcal_per_mol": 101.3}
{"bond": "C-H", "radicals_formed": "[CH2]S(=O)(=O)C(C)CO + [H]", "bond_dissociation_enthalpy_kcal_per_mol": 104.7}
{"bond": "O-H", "radicals_formed": "CC(C[O])S(C)(=O)=O + [H]", "bond_dissociation_enthalpy_kcal_per_mol": 106.9}

CC(CO)[N+](=O)[O-]

{"bond": "C-N", "radicals_formed": "C[CH]CO + O=[N+][O-]", "bond_dissociation_enthalpy_kcal_per_mol": 63.6}
{"bond": "C-C", "radicals_formed": "C[CH][N+](=O)[O-] + [CH2]O", "bond_dissociation_enthalpy_kcal_per_mol": 84.6}
{"bond": "C-C", "radicals_formed": "[CH3] + O=[N+]([O-])[CH]CO", "bond_dissociation_enthalpy_kcal_per_mol": 90.1}
{"bond": "C-H", "radicals_formed": "CC([CH]O)[N+](=O)[O-] + [H]", "bond_dissociation_enthalpy_kcal_per_mol": 94.9}
{"bond": "C-H", "radicals_formed": "C[C](CO)[N+](=O)[O-] + [H]", "bond_dissociation_enthalpy_kcal_per_mol": 95.2}
{"bond": "C-O", "radicals_formed": "[CH2]C(C)[N+](=O)[O-] + [OH]", "bond_dissociation_enthalpy_kcal_per_mol": 96.3}
{"bond": "C-H", "radicals_formed": "[CH2]C(CO)[N+](=O)[O-] + [H]", "bond_dissociation_enthalpy_kcal_per_mol": 102.9}
{"bond": "O-H", "radicals_formed": "CC(C[O])[N+](=O)[O-] + [H]", "bond_dissociation_enthalpy_kcal_per_mol": 107.7}

CC(CO)[Si](C)(C)C

{"bond": "C-C", "radicals_formed": "C[CH][Si](C)(C)C + [CH2]O", "bond_dissociation_enthalpy_kcal_per_mol": 81.9}
{"bond": "C-C", "radicals_formed": "[CH3] + C[Si](C)(C)[CH]CO", "bond_dissociation_enthalpy_kcal_per_mol": 85.4}
{"bond": "C-Si", "radicals_formed": "C[CH]CO + C[Si](C)C", "bond_dissociation_enthalpy_kcal_per_mol": 86.9}
{"bond": "C-O", "radicals_formed": "[CH2]C(C)[Si](C)(C)C + [OH]", "bond_dissociation_enthalpy_kcal_per_mol": 91.7}
{"bond": "C-Si", "radicals_formed": "CC(CO)[Si](C)C + [CH3]", "bond_dissociation_enthalpy_kcal_per_mol": 93.0}
{"bond": "C-H", "radicals_formed": "CC([CH]O)[Si](C)(C)C + [H]", "bond_dissociation_enthalpy_kcal_per_mol": 93.8}
{"bond": "C-H", "radicals_formed": "C[C](CO)[Si](C)(C)C + [H]", "bond_dissociation_enthalpy_kcal_per_mol": 94.3}
{"bond": "C-H", "radicals_formed": "[CH2]C(CO)[Si](C)(C)C + [H]", "bond_dissociation_enthalpy_kcal_per_mol": 97.8}
{"bond": "C-H", "radicals_formed": "[CH2][Si](C)(C)C(C)CO + [H]", "bond_dissociation_enthalpy_kcal_per_mol": 101.3}
{"bond": "O-H", "radicals_formed": "CC(C[O])[Si](C)(C)C + [H]", "bond_dissociation_enthalpy_kcal_per_mol": 105.4}

CC(CO)c1ccco1

{"bond": "C-C", "radicals_formed": "C[CH]c1ccco1 + [CH2]O", "bond_dissociation_enthalpy_kcal_per_mol": 72.1}
{"bond": "C-C", "radicals_formed": "[CH3] + OC[CH]c1ccco1", "bond_dissociation_enthalpy_kcal_per_mol": 75.9}
{"bond": "C-H", "radicals_formed": "C[C](CO)c1ccco1 + [H]", "bond_dissociation_enthalpy_kcal_per_mol": 84.7}
{"bond": "C-H", "radicals_formed": "CC([CH]O)c1ccco1 + [H]", "bond_dissociation_enthalpy_kcal_per_mol": 96.2}
{"bond": "C-O", "radicals_formed": "[CH2]C(C)c1ccco1 + [OH]", "bond_dissociation_enthalpy_kcal_per_mol": 96.4}
{"bond": "C-H", "radicals_formed": "[CH2]C(CO)c1ccco1 + [H]", "bond_dissociation_enthalpy_kcal_per_mol": 102.8}
{"bond": "O-H", "radicals_formed": "CC(C[O])c1ccco1 + [H]", "bond_dissociation_enthalpy_kcal_per_mol": 105.4}
{"bond": "C-C", "radicals_formed": "C[CH]CO + [c]1ccco1", "bond_dissociation_enthalpy_kcal_per_mol": 112.1}
{"bond": "C-H", "radicals_formed": "CC(CO)c1cc[c]o1 + [H]", "bond_dissociation_enthalpy_kcal_per_mol": 119.7}
{"bond": "C-H", "radicals_formed": "CC(CO)c1c[c]co1 + [H]", "bond_dissociation_enthalpy_kcal_per_mol": 119.9}
{"bond": "C-H", "radicals_formed": "CC(CO)c1[c]cco1 + [H]", "bond_dissociation_enthalpy_kcal_per_mol": 120.1}

CC(F)CO

{"bond": "C-C", "radicals_formed": "C[CH]F + [CH2]O", "bond_dissociation_enthalpy_kcal_per_mol": 89.0}
{"bond": "C-C", "radicals_formed": "[CH3] + OC[CH]F", "bond_dissociation_enthalpy_kcal_per_mol": 93.7}
{"bond": "C-O", "radicals_formed": "[CH2]C(C)F + [OH]", "bond_dissociation_enthalpy_kcal_per_mol": 96.1}
{"bond": "C-H", "radicals_formed": "CC(F)[CH]O + [H]", "bond_dissociation_enthalpy_kcal_per_mol": 96.3}
{"bond": "C-H", "radicals_formed": "C[C](F)CO + [H]", "bond_dissociation_enthalpy_kcal_per_mol": 99.3}
{"bond": "C-H", "radicals_formed": "[CH2]C(F)CO + [H]", "bond_dissociation_enthalpy_kcal_per_mol": 103.0}
{"bond": "O-H", "radicals_formed": "CC(F)C[O] + [H]", "bond_dissociation_enthalpy_kcal_per_mol": 106.8}
{"bond": "C-F", "radicals_formed": "C[CH]CO + [F]", "bond_dissociation_enthalpy_kcal_per_mol": 116.1}